## Geometry and vibrations of OCC[C@H]1CCc2cncnc2C1, C10H14N2O, calculated (isolated molecules, Å, at the energy minimum)

Harmonic vibrations (cm^-1): 32, 52, 124, 128, 181, 224, 269, 274, 289, 356, 381, 418, 442, 475, 530, 558, 619, 623, 749, 762, 787, 854, 876, 907, 925, 940, 960, 996, 1008, 1034, 1081, 1100, 1117, 1126, 1148, 1162, 1183, 1206, 1213, 1242, 1259, 1267, 1289, 1305, 1326, 1348, 1374, 1383, 1388, 1404, 1418, 1423, 1436, 1470, 1482, 1483, 1492, 1499, 1523, 1605, 1627, 3005, 3012, 3015, 3028, 3029, 3032, 3052, 3077, 3086, 3093, 3111, 3151, 3188, 3839
Zero-point energy: 609.3 kJ/mol
Entropy at 298.15 K (vibrations below 60 cm^-1 counted as 60): 442.6 J/(mol K)
Rotational constants (GHz): 2.128, 0.411, 0.371

27
C10H14N2O
H -0.3931 -1.4028 1.4356
H 0.7282 0.8344 -2.0330
C -0.0596 0.5783 0.6622
H -1.8730 -0.5736 1.0121
H -0.6157 1.3038 0.0602
C 0.0752 1.1400 2.0732
C 1.0711 -0.0456 -1.4817
H -0.8621 3.5945 1.7211
C 1.2831 0.3401 -0.0223
O 0.0173 3.4811 1.3553
C -0.0458 -1.9036 -2.7929
H 0.6689 0.4539 2.6862
H -2.5043 -3.8537 -2.0463
C -0.8564 -1.4518 -0.6218
H -0.9181 1.1825 2.5328
H 1.9104 1.2297 0.0244
C 0.0527 -1.1431 -1.6332
C -1.7641 -3.0733 -1.9291
N -0.9454 -2.8716 -2.9624
H 1.8133 -0.4614 0.5028
H 1.7216 2.5055 1.7605
H 0.7575 2.8475 3.1880
H 2.0111 -0.3535 -1.9420
N -1.7686 -2.4217 -0.7711
C -0.8414 -0.7309 0.6953
C 0.7043 2.5209 2.1461
H 0.6329 -1.7256 -3.6203